# Vibrations, calculated (gas phase, harmonic)

## C1CC[C@@H]2CN[C@@H]3CN[C@@H](O[C@@H]4CCSC4)[C@@]23CNC1, C15H27N3OS

Harmonic vibrations (cm^-1): 25, 35, 55, 84, 108, 117, 142, 146, 170, 192, 205, 222, 236, 250, 289, 326, 334, 379, 383, 412, 429, 465, 478, 489, 513, 519, 556, 568, 600, 637, 647, 674, 698, 718, 749, 781, 816, 832, 844, 863, 874, 898, 902, 906, 926, 949, 960, 965, 990, 1008, 1009, 1029, 1030, 1038, 1049, 1068, 1072, 1080, 1108, 1112, 1122, 1127, 1132, 1147, 1171, 1182, 1186, 1197, 1201, 1212, 1228, 1236, 1238, 1246, 1262, 1273, 1290, 1305, 1312, 1318, 1325, 1330, 1339, 1358, 1363, 1372, 1378, 1386, 1387, 1395, 1400, 1401, 1421, 1424, 1426, 1446, 1462, 1477, 1483, 1485, 1487, 1497, 1502, 1508, 1509, 1518, 1524, 1539, 2962, 2981, 3014, 3017, 3024, 3028, 3040, 3043, 3046, 3048, 3055, 3064, 3067, 3069, 3071, 3075, 3080, 3085, 3092, 3103, 3118, 3120, 3130, 3133, 3532, 3554, 3594
Zero-point energy: 265.4 kcal/mol
Entropy at 298.15 K (vibrations below 60 cm^-1 counted as 60): 574.3 J/(mol K)
Rotational constants (GHz): 0.479, 0.213, 0.186

## O=CC[C@@H](O)Oc1ccccc1, C9H10O3

Harmonic vibrations (cm^-1): 45, 66, 83, 102, 164, 231, 247, 314, 366, 419, 447, 514, 562, 583, 621, 645, 703, 711, 766, 823, 837, 853, 904, 914, 966, 979, 997, 1007, 1018, 1048, 1097, 1109, 1136, 1170, 1197, 1248, 1267, 1316, 1329, 1361, 1390, 1400, 1429, 1448, 1484, 1495, 1534, 1638, 1652, 1772, 2957, 3047, 3064, 3106, 3184, 3191, 3204, 3212, 3229, 3718
Zero-point energy: 110.5 kcal/mol
Entropy at 298.15 K (vibrations below 60 cm^-1 counted as 60): 432.4 J/(mol K)
Rotational constants (GHz): 2.472, 0.496, 0.454